## Conformers, calculated (isolated molecules, atoms numbered as in the SMILES, hydrogens last, ±0.004 eV)

### CC(C)O/N=C/[C@@]12C[C@@H](Br)OC[C@H]1CCN2

| conformer | shape | ΔE (eV) |
| --- | --- | --- |
| 1 | C1-C2-O4-N5 -168°; C2-O4-N5-C6 -176°; N5-C6-C7-C8 117°; C6 on C7 axial; N16 on C7 equatorial; Br10 on C9 axial; C14 on C13 equatorial | 0.000 |
| 2 | C1-C2-O4-N5 63°; C2-O4-N5-C6 178°; N5-C6-C7-C8 110°; C6 on C7 axial; N16 on C7 equatorial; Br10 on C9 axial; C14 on C13 equatorial | 0.041 |
| 3 | C1-C2-O4-N5 -69°; C2-O4-N5-C6 178°; N5-C6-C7-C8 -133°; C6 on C7 axial; N16 on C7 equatorial; Br10 on C9 axial; C14 on C13 equatorial | 0.053 |
| 4 | C1-C2-O4-N5 63°; C2-O4-N5-C6 -175°; N5-C6-C7-C8 -131°; C6 on C7 axial; N16 on C7 equatorial; Br10 on C9 axial; C14 on C13 equatorial | 0.075 |

### CC(C)O/N=C/[C@@]12C[C@H](Br)OC[C@H]1CCN2

| conformer | shape | ΔE (eV) |
| --- | --- | --- |
| 1 | C1-C2-O4-N5 71°; C2-O4-N5-C6 -172°; N5-C6-C7-C8 132° | 0.000 |
| 2 | C1-C2-O4-N5 -71°; C2-O4-N5-C6 176°; N5-C6-C7-C8 130° | 0.008 |
| 3 | C1-C2-O4-N5 72°; C2-O4-N5-C6 -178°; N5-C6-C7-C8 12°; C6 on C7 axial; N16 on C7 equatorial; Br10 on C9 equatorial; C14 on C13 equatorial | 0.035 |
| 4 | C1-C2-O4-N5 63°; C2-O4-N5-C6 177°; N5-C6-C7-C8 127° | 0.042 |